Electron affinities of radicals (calculated, gas phase, 298.15 K, ±0.4 kcal/mol)

radical,anion,electron affinity (kcal/mol)
[O]C(=O)Cc1cccs1,O=C([O-])Cc1cccs1,85.1
O=C(O)[CH]c1cccs1,O=C(O)[CH-]c1cccs1,44.8
[NH]C(=S)NC(F)F,[NH-]C(=S)NC(F)F,75.8
NC(=S)[N]C(F)F,NC(=S)[N-]C(F)F,79.6
[CH2]S(=O)C(N)(O)CN,[CH2-]S(=O)C(N)(O)CN,50.5
[NH]c1c[nH]c(N)n1,[NH-]c1c[nH]c(N)n1,18.8
NC1=C[N]C(N)=N1,Nc1c[n-]c(N)n1,33.6
[NH]c1nc(N)c[nH]1,[NH-]c1nc(N)c[nH]1,29.4
[O]Cc1cccs1,[O-]Cc1cccs1,51.7